Reaction enthalpies from bond strengths (computed, gas phase, 298.15 K, bond dissociation enthalpies in kcal/mol, from a machine-learned potential, ±0.5 kcal/mol)

CC(C)CN=CCF + ammonia, N → CC(C)CN=CN + fluoromethane, CF; broken C-C in CC(C)CN=CCF 89.9, N-H in ammonia, N 107.2; formed C-N in CC(C)CN=CN 96.9, C-H in fluoromethane, CF 101.0; ΔH 197.1 - 197.9 = -0.8 kcal/mol

CC(=O)N(C)CCC(=O)O + hydrogen peroxide, OO → O=C(O)O + CC(=O)N(C)CCO; broken C-C in CC(=O)N(C)CCC(=O)O 94.7, O-O in hydrogen peroxide, OO 50.1; formed C-O in O=C(O)O 111.2, C-O in CC(=O)N(C)CCO 96.9; ΔH 144.8 - 208.1 = -63.3 kcal/mol

CN(C)CC=O + chloromethane, CCl → methane, C + CN(C)CC(=O)Cl; broken H-C in CN(C)CC=O 87.7, C-Cl in chloromethane, CCl 83.6; formed H-C in methane, C 104.7, C-Cl in CN(C)CC(=O)Cl 83.4; ΔH 171.3 - 188.1 = -16.8 kcal/mol